**Calculated conformers (gas phase, atoms numbered as in the SMILES, hydrogens last, machine-learned potential, ±0.1 kcal/mol)**

CP(C)C/C(O)=C/[SiH3]

| conformer | shape | ΔE (kcal/mol) |
| --- | --- | --- |
| 1 | C1-P2-C4-C5 41°; P2-C4-C5-O6 -87°; C4-C5-O6-H17 178° | 0.00 |
| 2 | C1-P2-C4-C5 176°; P2-C4-C5-O6 57°; C4-C5-O6-H17 -18° | 0.44 |
| 3 | C1-P2-C4-C5 -179°; P2-C4-C5-O6 77°; C4-C5-O6-H17 -180° | 0.82 |

CP(C)C/C(O)=C\[SiH3]

| conformer | shape | ΔE (kcal/mol) |
| --- | --- | --- |
| 1 | C1-P2-C4-C5 -47°; P2-C4-C5-O6 84°; C4-C5-O6-H17 -180° | 0.00 |
| 2 | C1-P2-C4-C5 74°; P2-C4-C5-O6 60°; C4-C5-O6-H17 -16° | 0.56 |
| 3 | C1-P2-C4-C5 -69°; P2-C4-C5-O6 103°; C4-C5-O6-H17 -178° | 0.62 |
| 4 | C1-P2-C4-C5 53°; P2-C4-C5-O6 82°; C4-C5-O6-H17 1° | 1.74 |
| 5 | C1-P2-C4-C5 -68°; P2-C4-C5-O6 96°; C4-C5-O6-H17 5° | 2.75 |

C=C(Br)CO/C=C\c1ccccc1

| conformer | shape | ΔE (kcal/mol) |
| --- | --- | --- |
| 1 | C1-C2-C4-O5 2°; C2-C4-O5-C6 80°; C4-O5-C6-C7 -164°; C6-C7-C8-C9 -8° | 0.00 |
| 2 | C1-C2-C4-O5 2°; C2-C4-O5-C6 80°; C4-O5-C6-C7 -167°; C6-C7-C8-C9 179° | 0.00 |
| 3 | C1-C2-C4-O5 -123°; C2-C4-O5-C6 68°; C4-O5-C6-C7 -165°; C6-C7-C8-C9 179° | 1.36 |
| 4 | C1-C2-C4-O5 2°; C2-C4-O5-C6 -179°; C4-O5-C6-C7 179°; C6-C7-C8-C9 9° | 1.38 |

O=P(O)(O)OC[C@@H](O)Br

| conformer | shape | ΔE (kcal/mol) |
| --- | --- | --- |
| 1 | O1-P2-O3-H10 -166°; O1-P2-O4-H11 -74°; O1-P2-O5-C6 4°; P2-O5-C6-C7 58°; O5-C6-C7-O8 -85°; hydrogen bond O8-H···O1 1.71 Å | 0.00 |
| 2 | O1-P2-O3-H10 -24°; O1-P2-O4-H11 -49°; O1-P2-O5-C6 -44°; P2-O5-C6-C7 78°; O5-C6-C7-O8 -77°; hydrogen bond O8-H···O1 1.76 Å | 0.58 |
| 3 | O1-P2-O3-H10 -15°; O1-P2-O4-H11 68°; O1-P2-O5-C6 -19°; P2-O5-C6-C7 -115°; O5-C6-C7-O8 -50° | 2.32 |
| 4 | O1-P2-O3-H10 79°; O1-P2-O4-H11 -16°; O1-P2-O5-C6 -36°; P2-O5-C6-C7 -100°; O5-C6-C7-O8 65°; hydrogen bond O3-H···O8 1.96 Å | 2.93 |
| 5 | O1-P2-O3-H10 19°; O1-P2-O4-H11 13°; O1-P2-O5-C6 68°; P2-O5-C6-C7 -73°; O5-C6-C7-O8 75°; hydrogen bond O8-H···O1 1.84 Å | 3.33 |

15
O=P(O)(O)OC[C@@H](O)Br conformer 1, 0.00 kcal/mol
O 0.464 -0.148 1.784
P 1.125 -0.709 0.610
O 1.701 -2.138 0.881
O 2.380 0.043 0.038
O 0.171 -0.834 -0.641
C -1.176 -0.362 -0.651
C -1.381 1.124 -0.364
O -1.445 1.491 0.933
Br 0.058 2.143 -1.362
H 2.318 -2.444 0.211
H 2.118 0.852 -0.426
H -1.534 -0.575 -1.653
H -1.767 -0.916 0.079
H -2.274 1.470 -0.874
H -0.758 1.004 1.434

15
O=P(O)(O)OC[C@@H](O)Br conformer 2, 0.58 kcal/mol
O -0.268 1.348 -1.198
P -0.409 1.382 0.259
O -1.891 1.540 0.761
O 0.328 2.551 0.998
O 0.116 0.120 1.018
C -0.149 -1.214 0.571
C 0.715 -1.678 -0.592
O 0.379 -1.202 -1.820
Br 2.617 -1.292 -0.129
H -2.449 1.957 0.099
H 1.244 2.643 0.721
H -1.196 -1.308 0.276
H 0.046 -1.845 1.433
H 0.693 -2.763 -0.627
H 0.223 -0.239 -1.769

15
O=P(O)(O)OC[C@@H](O)Br conformer 3, 2.32 kcal/mol
O -0.134 -1.273 2.004
P -0.717 -1.330 0.672
O -0.926 -2.763 0.063
O -2.160 -0.757 0.451
O 0.176 -0.594 -0.427
C 1.165 0.356 -0.036
C 0.751 1.712 -0.562
O 0.432 1.694 -1.889
Br -0.791 2.369 0.535
H -0.427 -3.419 0.556
H -2.175 0.204 0.558
H 1.296 0.357 1.043
H 2.095 0.074 -0.531
H 1.510 2.467 -0.389
H -0.095 0.902 -2.051

15
O=P(O)(O)OC[C@@H](O)Br conformer 4, 2.93 kcal/mol
O 1.974 -1.180 -0.748
P 0.854 -1.477 0.133
O 0.964 -1.041 1.636
O 0.502 -2.997 0.314
O -0.525 -0.855 -0.370
C -0.520 0.415 -1.017
C -0.939 1.473 -0.024
O 0.021 1.559 0.982
Br -1.094 3.170 -0.988
H 0.783 -0.093 1.716
H 0.922 -3.522 -0.372
H 0.469 0.641 -1.414
H -1.244 0.373 -1.826
H -1.933 1.285 0.376
H -0.235 2.248 1.602